## Geometry and vibrations (computed, gas phase, Å, at the energy minimum)

### C[C@@H]1CNCO[C@H]1CC[C@@H]1CCOC[C@@H](C(N)=O)C1, C14H26N2O3

Harmonic vibrations (cm^-1): 17, 29, 53, 71, 77, 94, 136, 148, 162, 173, 197, 214, 250, 255, 265, 298, 323, 358, 360, 392, 409, 429, 452, 469, 494, 505, 534, 555, 588, 589, 634, 702, 712, 741, 755, 779, 793, 827, 849, 882, 899, 904, 914, 929, 935, 962, 978, 1012, 1028, 1029, 1056, 1067, 1070, 1080, 1093, 1097, 1100, 1112, 1144, 1157, 1170, 1182, 1189, 1193, 1215, 1226, 1263, 1270, 1285, 1287, 1304, 1317, 1330, 1336, 1342, 1345, 1355, 1363, 1368, 1375, 1381, 1393, 1398, 1406, 1409, 1413, 1414, 1417, 1422, 1434, 1484, 1486, 1489, 1494, 1499, 1502, 1503, 1509, 1514, 1516, 1521, 1633, 1756, 3004, 3010, 3012, 3020, 3020, 3025, 3030, 3032, 3033, 3035, 3042, 3045, 3053, 3057, 3072, 3084, 3087, 3091, 3092, 3098, 3107, 3113, 3131, 3525, 3558, 3703
Zero-point energy: 254.4 kcal/mol
Entropy at 298.15 K (vibrations below 60 cm^-1 counted as 60): 583.3 J/(mol K)
Rotational constants (GHz): 0.691, 0.165, 0.152

45
C[C@@H]1CNCO[C@H]1CC[C@@H]1CCOC[C@@H](C(N)=O)C1 C14H26N2O3
H 1.983 -3.862 -3.279
H 2.732 -2.307 -3.657
C 0.180 0.917 0.987
C -0.430 -2.952 -2.356
H -2.207 0.179 2.542
H -0.293 2.978 0.715
H -0.313 -0.299 -2.805
O 2.624 -2.832 -1.669
O -1.601 -2.725 -2.606
H -0.097 0.844 3.649
H 0.686 1.568 -0.999
C -0.564 2.182 1.414
H -3.852 3.299 1.438
H 0.218 -1.391 -0.539
H -2.337 2.622 4.125
N -0.040 -3.910 -1.475
C -2.092 2.031 1.422
H 0.398 -2.137 -4.092
H 2.225 -1.044 0.549
H -2.516 3.930 0.473
H 0.901 -3.901 -1.115
C -0.518 1.848 3.763
H 2.695 0.303 -0.464
C 0.164 0.729 -0.526
N -1.941 1.719 3.896
C 0.796 -0.582 -0.995
H -0.248 0.030 1.461
H 3.503 -1.056 -2.200
H -0.102 2.311 4.653
H -0.867 0.759 -0.888
O -0.107 2.669 2.678
H -2.387 1.474 0.528
C -2.767 3.397 1.390
C 2.052 -2.820 -2.969
C 0.652 -0.716 -2.515
H 4.070 -1.795 -0.707
C 3.179 -1.577 -1.295
C 0.683 -2.162 -3.037
H 1.207 1.007 1.345
H -2.439 4.014 2.227
C -2.520 1.220 2.651
H 1.419 -0.127 -3.027
C 2.241 -0.694 -0.485
H -3.606 1.218 2.741
H -0.765 -4.360 -0.946

### CS[C@@H]1C[C@@H](C(N)=O)[C@@H](C(F)(F)F)CS1, C8H12F3NOS2

Harmonic vibrations (cm^-1): 47, 50, 58, 75, 111, 118, 139, 160, 175, 203, 220, 257, 284, 296, 312, 354, 359, 398, 425, 452, 510, 559, 569, 599, 671, 691, 706, 739, 775, 779, 796, 843, 884, 906, 964, 982, 984, 1003, 1032, 1090, 1117, 1136, 1151, 1186, 1202, 1209, 1231, 1279, 1284, 1301, 1307, 1341, 1356, 1359, 1383, 1398, 1454, 1473, 1474, 1481, 1492, 1634, 1760, 3032, 3049, 3059, 3069, 3075, 3081, 3103, 3137, 3142, 3152, 3596, 3732
Zero-point energy: 128.4 kcal/mol
Entropy at 298.15 K (vibrations below 60 cm^-1 counted as 60): 533.3 J/(mol K)
Rotational constants (GHz): 0.883, 0.303, 0.261

27
CS[C@@H]1C[C@@H](C(N)=O)[C@@H](C(F)(F)F)CS1 C8H12F3NOS2
C 0.224 -0.477 1.539
H 1.833 2.142 -0.499
C 0.751 0.979 -2.666
F 0.555 0.050 -3.620
H 1.032 -1.981 0.254
H -3.224 -0.087 -2.180
H 0.867 0.593 4.204
H -0.698 0.086 1.670
N -2.335 -0.541 -2.060
C -0.151 -0.700 -1.002
F -0.294 1.812 -2.716
C 0.936 0.348 -1.302
H 1.888 -0.185 -1.361
H 0.305 -0.735 5.237
S 1.599 0.689 1.334
C 1.062 1.424 -0.226
H -1.929 -1.005 -2.849
H -0.084 -1.465 -1.777
O -1.969 0.655 -0.182
C -1.556 -0.111 -1.034
H -0.851 0.116 4.196
H -0.706 -2.114 0.523
C 0.173 -0.240 4.278
C 0.107 -1.407 0.339
F 1.832 1.680 -3.024
S 0.515 -1.475 3.011
H 0.119 1.949 -0.089

### CS[C@@H]1C[C@@H](C(N)=O)[C@H](C(F)(F)F)CS1, C8H12F3NOS2

Harmonic vibrations (cm^-1): 33, 51, 71, 74, 80, 136, 155, 170, 177, 198, 229, 260, 267, 304, 321, 342, 363, 382, 442, 480, 539, 560, 566, 584, 648, 672, 703, 725, 750, 767, 798, 813, 876, 925, 971, 980, 989, 1006, 1044, 1102, 1103, 1123, 1151, 1182, 1207, 1224, 1241, 1260, 1274, 1292, 1299, 1339, 1354, 1370, 1375, 1401, 1431, 1472, 1474, 1484, 1494, 1632, 1773, 3042, 3043, 3052, 3061, 3069, 3082, 3105, 3130, 3135, 3150, 3599, 3737
Zero-point energy: 128.3 kcal/mol
Entropy at 298.15 K (vibrations below 60 cm^-1 counted as 60): 532.2 J/(mol K)
Rotational constants (GHz): 0.693, 0.350, 0.295

27
CS[C@@H]1C[C@@H](C(N)=O)[C@H](C(F)(F)F)CS1 C8H12F3NOS2
H 1.688 2.266 0.517
C 0.318 -1.371 -0.451
H 0.150 1.975 -0.305
F -1.174 1.904 1.915
H -2.605 -1.227 1.741
N -1.897 -1.864 2.052
C 0.623 0.521 1.227
O 0.317 -2.228 2.336
H 0.690 1.597 -3.637
C -0.586 -1.619 1.798
H 1.210 -1.873 -0.078
H 1.191 -1.160 -2.398
C -0.039 1.318 2.335
C 0.703 -0.525 -1.657
H -0.886 1.378 -4.428
H 0.336 0.097 -4.538
H -1.243 -0.129 0.376
C -0.080 0.875 -3.900
F -0.362 0.565 3.390
S 1.953 0.703 -1.205
H -2.112 -2.484 2.812
C -0.309 -0.586 0.711
F 0.762 2.292 2.781
S -0.795 0.165 -2.411
H 1.509 0.056 1.664
C 1.031 1.494 0.120
H -0.392 -2.138 -0.768

### CS[C@@H]1C[C@H](C(N)=O)[C@H](C(F)(F)F)CS1, C8H12F3NOS2

Harmonic vibrations (cm^-1): 32, 50, 64, 71, 102, 121, 131, 150, 192, 196, 256, 259, 284, 301, 318, 328, 352, 428, 444, 502, 521, 546, 564, 590, 615, 682, 695, 728, 736, 780, 805, 824, 859, 934, 963, 982, 993, 1025, 1053, 1076, 1105, 1140, 1152, 1179, 1192, 1212, 1230, 1268, 1285, 1306, 1320, 1342, 1348, 1359, 1387, 1397, 1436, 1472, 1474, 1491, 1496, 1632, 1766, 3021, 3036, 3042, 3049, 3050, 3064, 3100, 3128, 3140, 3153, 3603, 3738
Zero-point energy: 128.2 kcal/mol
Entropy at 298.15 K (vibrations below 60 cm^-1 counted as 60): 532.9 J/(mol K)
Rotational constants (GHz): 0.750, 0.341, 0.278

27
CS[C@@H]1C[C@H](C(N)=O)[C@H](C(F)(F)F)CS1 C8H12F3NOS2
F -2.443 -1.478 2.105
H -0.493 1.690 1.751
F -0.709 -2.743 1.955
H 1.590 -0.255 -1.312
F -1.615 -1.956 0.177
H -0.006 -1.013 -1.235
H -2.043 0.900 2.017
C -0.391 -0.438 1.583
C 0.627 -0.239 -0.798
H 1.474 0.365 1.057
H -0.042 -0.491 2.617
H 0.601 1.911 -0.647
C 1.725 -1.688 1.045
H -1.519 3.307 -2.332
H 2.332 -3.487 0.355
C 0.869 -0.472 0.696
H 1.295 -2.644 -0.732
C -1.294 -1.653 1.440
O 2.258 -1.766 2.134
C -1.141 0.881 1.410
C -0.027 1.113 -1.055
S -0.179 1.363 -2.832
C -0.589 3.117 -2.861
N 1.876 -2.634 0.084
S -1.665 1.217 -0.287
H -0.708 3.388 -3.907
H 0.217 3.705 -2.429

### C[C@@H]([C@@H]1CC[C@@H]2COC[C@@H]2[C@H]1C(N)=O)n1cnnn1, C12H19N5O2

Harmonic vibrations (cm^-1): 36, 57, 71, 89, 94, 103, 113, 162, 194, 206, 216, 236, 258, 274, 288, 333, 364, 388, 426, 469, 479, 498, 562, 593, 610, 629, 662, 681, 705, 729, 738, 768, 843, 866, 871, 895, 918, 934, 947, 974, 982, 986, 998, 1016, 1046, 1048, 1055, 1078, 1105, 1109, 1117, 1122, 1130, 1144, 1166, 1179, 1198, 1210, 1217, 1229, 1243, 1250, 1273, 1288, 1296, 1302, 1322, 1342, 1346, 1356, 1370, 1379, 1383, 1390, 1395, 1402, 1418, 1426, 1437, 1467, 1491, 1493, 1501, 1512, 1521, 1527, 1539, 1639, 1756, 3011, 3018, 3025, 3027, 3030, 3043, 3052, 3060, 3060, 3064, 3072, 3077, 3089, 3107, 3138, 3170, 3287, 3566, 3699
Zero-point energy: 203.1 kcal/mol
Entropy at 298.15 K (vibrations below 60 cm^-1 counted as 60): 547.5 J/(mol K)
Rotational constants (GHz): 0.534, 0.331, 0.290

38
C[C@@H]([C@@H]1CC[C@@H]2COC[C@@H]2[C@H]1C(N)=O)n1cnnn1 C12H19N5O2
N 1.771 -0.752 1.568
H -2.355 -1.497 -1.796
C 2.066 0.136 0.439
C -1.455 0.459 -1.325
H -2.754 2.109 -0.982
H -3.362 -0.087 -2.185
C -2.078 1.492 -0.384
H 2.599 0.972 0.897
H -3.865 1.102 0.813
O -3.201 -0.590 -0.174
H -1.564 2.976 1.093
H 1.113 1.363 -0.995
N 1.509 -1.602 3.543
C -0.242 -0.267 -0.714
H -0.692 3.120 -0.420
H 2.616 -1.498 -0.882
H -2.399 0.356 1.461
O 0.728 -0.661 -2.869
H -0.594 -0.899 0.104
H 3.188 0.089 -1.391
C 0.336 -1.140 -1.818
C -2.927 0.616 0.541
N 1.260 -1.986 1.411
H 2.306 0.364 3.307
H 3.965 -0.748 -0.034
H 0.832 2.325 1.298
H 0.769 -3.065 -2.255
C -1.072 2.398 0.308
H -1.151 0.900 -2.274
H -0.236 0.997 1.717
C 0.102 1.622 0.886
C 0.780 0.737 -0.161
C -2.631 -0.493 -1.478
H 0.282 -2.793 -0.622
N 1.107 -2.482 2.596
C 3.015 -0.553 -0.530
C 1.914 -0.541 2.882
N 0.321 -2.475 -1.576

### C[C@@H]([C@@H]1CC[C@H]2COC[C@H]2[C@@H]1C(N)=O)n1cnnn1, C12H19N5O2

Harmonic vibrations (cm^-1): 31, 50, 61, 78, 90, 121, 138, 169, 189, 200, 228, 258, 269, 288, 309, 334, 345, 368, 425, 455, 469, 504, 520, 600, 636, 664, 691, 714, 728, 733, 740, 783, 786, 838, 866, 887, 910, 930, 947, 963, 991, 996, 1003, 1021, 1050, 1060, 1068, 1078, 1099, 1108, 1118, 1128, 1140, 1148, 1170, 1178, 1193, 1205, 1216, 1220, 1246, 1249, 1278, 1284, 1289, 1303, 1322, 1333, 1345, 1360, 1365, 1367, 1374, 1385, 1407, 1411, 1420, 1423, 1439, 1461, 1492, 1500, 1506, 1510, 1519, 1523, 1536, 1647, 1747, 2994, 3005, 3021, 3027, 3041, 3046, 3047, 3050, 3069, 3076, 3090, 3100, 3102, 3113, 3125, 3151, 3294, 3543, 3695
Zero-point energy: 203.2 kcal/mol
Entropy at 298.15 K (vibrations below 60 cm^-1 counted as 60): 546.4 J/(mol K)
Rotational constants (GHz): 0.600, 0.276, 0.262

38
C[C@@H]([C@@H]1CC[C@H]2COC[C@H]2[C@@H]1C(N)=O)n1cnnn1 C12H19N5O2
H -2.179 -1.034 -0.617
C -0.546 0.766 -2.404
H 1.971 0.595 -1.128
H 1.081 -0.338 -3.268
H -0.112 -1.285 0.040
H -2.281 1.310 -3.585
H -1.125 0.686 1.045
C -0.451 0.821 0.195
C -1.299 0.931 -1.077
N -0.906 -0.438 4.161
N -0.068 0.121 3.350
C 0.475 -0.367 -2.361
N 0.306 2.621 1.661
C 1.374 -0.319 -1.130
H -1.765 1.918 -1.082
H -0.058 -1.323 -2.367
C 0.510 -0.385 0.128
N 0.387 -0.841 2.528
C -2.409 -0.127 -1.182
H 1.792 0.385 1.702
H 0.002 2.059 2.440
O -2.517 -0.481 -2.559
C 2.362 -1.655 1.366
O 0.869 2.704 -0.522
C 0.311 2.129 0.399
C -0.217 -1.984 2.879
H 1.941 -2.587 0.988
H -0.062 1.700 -2.682
H -3.364 0.261 -0.822
H -0.052 -2.932 2.402
N -1.022 -1.758 3.895
H 2.780 -1.833 2.355
H 0.848 3.449 1.831
C -1.708 0.416 -3.317
H 3.171 -1.361 0.702
H 2.057 -1.167 -1.160
C 1.314 -0.555 1.426
H -1.411 -0.101 -4.229